## Calculated tautomeric equilibria (gas phase, 298.15 K, from a machine-learned potential, ±0.6 kcal/mol)

tautomer A: tautomer B, ΔH (A to B) (kcal/mol), ΔG (A to B) (kcal/mol), B at equilibrium (%)
COCN(C)C(O)=CS(C)(=O)=O: COCN(C)C(=O)CS(C)(=O)=O, -11.6, -12.6, >99
C=C(O)OCC([SiH3])=NC: CN=C([SiH3])COC(C)=O, -25.3, -25.1, >99
C=C(O)NC1CCCC(C(=O)O)C1: CC(=O)NC1CCCC(C(=O)O)C1, -24.7, -25.6, >99
CC(=O)NC1CCCC(=C(O)O)C1: CC(=O)NC1CCCC(C(=O)O)C1, -25.2, -24.6, >99
CC(O)=NC1CCCC(=C(O)O)C1: CC(=O)NC1CCCC(C(=O)O)C1, -37.8, -37.7, >99
CC(O)=NC1CCCC(C(=O)O)C1: CC(=O)NC1CCCC(C(=O)O)C1, -15.1, -15.9, >99
OCCOC(O)C=S: O=C(CS)OCCO, -26.4, -27.0, >99
OCCOC(O)=CS: O=C(CS)OCCO, -20.6, -20.5, >99
C=C(O)OCN=CCC: CCC=NCOC(C)=O, -24.5, -25.4, >99
COc1ccc(C=C(O)CCO)cc1: COc1ccc(CC(=O)CCO)cc1, -8.3, -8.5, >99
COc1ccc(CC(O)=CCO)cc1: COc1ccc(CC(=O)CCO)cc1, -10.2, -10.3, >99